A distorted molecule: calculated forces (kJ/mol/Å, ±0.9) and positions (Å); atoms in the order of the SMILES, hydrogens last

## CC(=O)C/C=C(/C)NC(C)=O

Energy above the relaxed shape: 122.9 kJ/mol

{"atoms": ["C", "C", "O", "C", "C", "C", "C", "N", "C", "C", "O", "H", "H", "H", "H", "H", "H", "H", "H", "H", "H", "H", "H", "H"],
 "forces": [[-1.6, 2.7, -1.7], [-12.2, -43.0, 8.4], [1.5, 4.6, -5.6], [30.9, -245.2, 131.9], [325.6, 311.2, -948.2], [-220.3, 152.8, 416.9], [11.8, -8.9, -29.7], [-68.5, 34.0, 144.4], [-0.4, -30.5, -11.2], [2.5, -1.0, 4.2], [1.1, 14.0, 1.6], [0.6, 0.4, -0.4], [0.7, 0.9, 0.4], [2.0, 0.4, 0.8], [14.3, -58.4, 3.1], [-8.1, 45.4, -2.0], [-73.6, -171.0, 284.3], [1.6, -1.5, -2.4], [1.7, -6.0, 0.6], [0.5, -7.6, -0.8], [-7.7, 5.3, 4.0], [-1.2, -0.1, 0.2], [0.1, 1.1, 0.8], [-1.5, 0.2, 0.3]],
 "positions": [[-0.356, -2.226, -2.584], [0.057, -1.828, -1.197], [-0.593, -2.14, -0.216], [1.295, -0.965, -1.058], [0.855, 0.381, -0.969], [0.279, 1.159, -0.164], [-0.043, 2.616, -0.28], [-0.122, 0.469, 0.989], [-0.411, 1.002, 2.221], [-0.842, -0.029, 3.237], [-0.307, 2.179, 2.498], [-0.342, -1.355, -3.239], [0.368, -2.941, -2.979], [-1.344, -2.674, -2.571], [1.748, -1.181, -0.089], [2.011, -1.203, -1.841], [1.128, 1.024, -2.06], [0.176, 2.947, -1.293], [-1.094, 2.797, -0.061], [0.531, 3.205, 0.43], [-0.237, -0.531, 0.893], [-1.586, 0.417, 3.89], [-1.239, -0.933, 2.779], [0.022, -0.297, 3.845]]}